**Electron affinities of radicals, calculated (isolated molecules, 298.15 K, ±0.6 kcal/mol)**

{"radical": "C=C[C](OCC=CC(=O)O)C(=O)OC", "anion": "C=C[C-](OCC=CC(=O)O)C(=O)OC", "electron_affinity_kcal_per_mol": 43.4}
{"radical": "C=CC(OCC=CC([O])=O)C(=O)OC", "anion": "C=CC(OCC=CC(=O)[O-])C(=O)OC", "electron_affinity_kcal_per_mol": 88.4}
{"radical": "C=C[C](OCC=CC(=O)O)S(C)(=O)=O", "anion": "C=C[C-](OCC=CC(=O)O)S(C)(=O)=O", "electron_affinity_kcal_per_mol": 53.4}
{"radical": "C=CC(OCC=CC([O])=O)S(C)(=O)=O", "anion": "C=CC(OCC=CC(=O)[O-])S(C)(=O)=O", "electron_affinity_kcal_per_mol": 92.9}
{"radical": "[CH2]S(=O)(=O)C(C=C)OCC=CC(=O)O", "anion": "C=CC(OCC=CC(=O)O)S([CH2-])(=O)=O", "electron_affinity_kcal_per_mol": 58.9}
{"radical": "C=C[C](OCC=CC(C)(C)C)S(C)=O", "anion": "C=C[C-](OCC=CC(C)(C)C)S(C)=O", "electron_affinity_kcal_per_mol": 38.6}
{"radical": "[CH2]S(=O)C(C=C)OCC=CC(C)(C)C", "anion": "C=CC(OCC=CC(C)(C)C)S([CH2-])=O", "electron_affinity_kcal_per_mol": 45.9}
{"radical": "[CH2]C(=O)C=CCOC(C=C)c1cccs1", "anion": "C=CC(OCC=CC([CH2-])=O)c1cccs1", "electron_affinity_kcal_per_mol": 53.7}